# Electron affinities of radicals, computed (isolated molecules, 298.15 K, ±0.02 eV)

radical	anion	electron affinity (eV)
CCC([CH]C(N)=O)CN	CCC([CH-]C(N)=O)CN	1.692
CCC(CN)CC([NH])=O	CCC(CN)CC([NH-])=O	2.947
CCC(C[NH])CCCl	CCC(C[NH-])CCCl	1.061